Computed enthalpies of isomers (isolated molecules, 298.15 K, from a machine-learned potential, ±0.2 kcal/mol)

**C9H14O4S**

isomer,enthalpy above the lowest of these (kcal/mol)
C=C[C@H](OC(=O)CCC(C)=O)[S@@](C)=O,0.0
C=C[C@H](OC(=O)CCC(C)=O)[S@](C)=O,0.8

**C9H13NO3**

isomer,enthalpy above the lowest of these (kcal/mol)
CC(=O)O[C@H]1NC(=O)[C@@H]1C1CCC1,0.0
CC(=O)O[C@H]1NC(=O)[C@H]1C1CCC1,0.4

**C11H20N4O2**

isomer,enthalpy above the lowest of these (kcal/mol)
C[C@H](CO)[C@@H]1CCCC[C@H]1OCn1cnnn1,0.0
C[C@H](CO)[C@H]1CCCC[C@@H]1OCn1cnnn1,1.4
C[C@H](CO)[C@H]1CCCC[C@H]1OCn1cnnn1,1.9
C[C@H](CO)[C@@H]1CCCC[C@@H]1OCn1cnnn1,2.2

**C11H13ClO4**

isomer,enthalpy above the lowest of these (kcal/mol)
CC(=O)[C@]12O[C@](Cl)(/C=C/C(=O)O)C[C@H]1[C@@H]2C,0.0
CC(=O)[C@]12O[C@](Cl)(/C=C/C(=O)O)C[C@H]1[C@H]2C,1.7
CC(=O)[C@]12O[C@](Cl)(/C=C\C(=O)O)C[C@H]1[C@H]2C,7.6